Relaxed molecules: calculated positions (Å); atoms in the order of the SMILES, hydrogens last

**C#CCCC(=N)OCc1ccco1**

atom x y z
C1 -2.711 -1.026 -3.990
C2 -2.061 -0.779 -3.006
C3 -1.261 -0.443 -1.832
C4 -0.428 0.826 -2.061
C5 0.374 1.169 -0.839
N6 0.252 2.176 -0.075
O7 1.295 0.212 -0.606
C8 2.058 0.346 0.607
C9 1.326 -0.190 1.775
C10 0.547 0.379 2.731
C11 0.093 -0.689 3.568
C12 0.629 -1.822 3.051
O13 1.385 -1.543 1.960
H14 -3.286 -1.257 -4.852
H15 -1.919 -0.298 -0.973
H16 -0.596 -1.271 -1.589
H17 0.250 0.661 -2.899
H18 -1.081 1.660 -2.311
H19 -0.481 2.783 -0.423
H20 2.302 1.392 0.767
H21 2.959 -0.233 0.429
H22 0.319 1.426 2.803
H23 -0.544 -0.623 4.431
H24 0.577 -2.857 3.334

**S=C(NCl)NC1CCC1**

atom x y z
S1 -2.326 1.454 1.169
C2 -1.490 0.060 1.485
N3 -1.724 -0.563 2.707
Cl4 -1.408 -2.256 2.852
N5 -0.553 -0.486 0.711
C6 -0.097 0.115 -0.518
C7 0.783 -0.754 -1.427
C8 1.562 0.532 -1.788
C9 1.031 1.166 -0.482
H10 -2.651 -0.354 3.053
H11 -0.093 -1.322 1.036
H12 -0.964 0.508 -1.046
H13 0.297 -1.319 -2.218
H14 1.408 -1.424 -0.834
H15 2.638 0.449 -1.909
H16 1.140 1.016 -2.666
H17 1.705 0.971 0.352
H18 0.738 2.211 -0.481